**Bonds broken and formed (computed, gas phase, 298.15 K, bond dissociation enthalpies in kcal/mol, ±0.5 kcal/mol)**

CC(=O)COCN + hydrogen sulfide, S → CC(=O)S + COCN: ΔH -0.6 kcal/mol
  broken: C-C in CC(=O)COCN 78.5, S-H in hydrogen sulfide, S 90.9
  formed: C-S in CC(=O)S 74.1, C-H in COCN 95.9

CS(=O)(=O)CCCCCc1ccccc1 + chlorine, ClCl → CS(=O)(=O)CCCCC(Cl)c1ccccc1 + hydrogen chloride, Cl: ΔH -29.7 kcal/mol
  broken: C-H in CS(=O)(=O)CCCCCc1ccccc1 88.5, Cl-Cl in chlorine, ClCl 57.8
  formed: C-Cl in CS(=O)(=O)CCCCC(Cl)c1ccccc1 73.0, H-Cl in hydrogen chloride, Cl 103.0

CC(=O)NC(C)(C)CO + methane, C → methanol, CO + CC(=O)NC(C)(C)C: ΔH 8.4 kcal/mol
  broken: O-C in CC(=O)NC(C)(C)CO 98.7, C-H in methane, C 104.7
  formed: O-C in methanol, CO 91.8, C-H in CC(=O)NC(C)(C)C 103.2

CC(=O)Nc1cc2ccc(N)cc2o1 + bromine, BrBr → CC(=O)Nc1cc2ccc(Br)cc2o1 + NBr: ΔH 15.0 kcal/mol
  broken: C-N in CC(=O)Nc1cc2ccc(N)cc2o1 103.3, Br-Br in bromine, BrBr 46.0
  formed: C-Br in CC(=O)Nc1cc2ccc(Br)cc2o1 82.2, N-Br in NBr 52.1

O=C(NCF)NCC(F)(F)F + hydrogen, [H][H] → CNC(=O)NCF + fluoroform, FC(F)F: ΔH -3.5 kcal/mol
  broken: C-C in O=C(NCF)NCC(F)(F)F 93.6, H-H in hydrogen, [H][H] 104.1
  formed: C-H in CNC(=O)NCF 94.6, C-H in fluoroform, FC(F)F 106.6

C#CCOC(=O)C(N)OC(C)=O + water, O → CC(=O)OC(N)O + C#CCOC=O: ΔH 5.0 kcal/mol
  broken: C-C in C#CCOC(=O)C(N)OC(C)=O 87.8, O-H in water, O 118.6
  formed: C-O in CC(=O)OC(N)O 101.9, C-H in C#CCOC=O 99.5